Tautomers (calculated, gas phase, 298.15 K, ±0.018 eV)

{"tautomer_a": "C=C(O)OCSCO", "tautomer_b": "CC(=O)OCSCO", "delta_h_a_to_b_ev": -1.265, "delta_g_a_to_b_ev": -1.278}
{"tautomer_a": "COC1C=NC=CC1=S", "tautomer_b": "COc1cnccc1S", "delta_h_a_to_b_ev": -1.402, "delta_g_a_to_b_ev": -1.390}
{"tautomer_a": "COc1c[nH]ccc1=S", "tautomer_b": "COc1cnccc1S", "delta_h_a_to_b_ev": -0.434, "delta_g_a_to_b_ev": -0.436}